Conformers (computed, isolated molecules, atoms numbered as in the SMILES, hydrogens last, ±0.4 kJ/mol):

O/N=C/OC1CCC1

conformer  shape                                                   ΔE (kJ/mol)
1          H9-O1-N2-C3 179°; N2-C3-O4-C5 0°; C3-O4-C5-C6 -178°     0.0
2          H9-O1-N2-C3 -180°; N2-C3-O4-C5 1°; C3-O4-C5-C6 176°     7.0
3          H9-O1-N2-C3 -180°; N2-C3-O4-C5 0°; C3-O4-C5-C6 56°      13.1
4          H9-O1-N2-C3 180°; N2-C3-O4-C5 -166°; C3-O4-C5-C6 -175°  17.7
5          H9-O1-N2-C3 180°; N2-C3-O4-C5 180°; C3-O4-C5-C6 56°     23.3

O/N=C\OC1CCC1

conformer  shape                                                   ΔE (kJ/mol)
1          H9-O1-N2-C3 -180°; N2-C3-O4-C5 -177°; C3-O4-C5-C6 74°   0.0
2          H9-O1-N2-C3 0°; N2-C3-O4-C5 -180°; C3-O4-C5-C6 178°     3.9
3          H9-O1-N2-C3 -180°; N2-C3-O4-C5 -14°; C3-O4-C5-C6 -172°  4.4
4          H9-O1-N2-C3 180°; N2-C3-O4-C5 180°; C3-O4-C5-C6 -55°    5.4
5          H9-O1-N2-C3 180°; N2-C3-O4-C5 -176°; C3-O4-C5-C6 76°    5.6

O/N=C/O[C@@H]1CS[C@H]2C[C@@H]3CCOC[C@@H]3CC[C@@H]2C1

conformer  shape                                                                                                                                                            ΔE (kJ/mol)
1          H20-O1-N2-C3 180°; N2-C3-O4-C5 -1°; C3-O4-C5-C6 -157°; O4 on C5 equatorial; C9 on C8 equatorial; C17 on C18 equatorial; C9 on C10 axial; C16 on C15 equatorial   0.0
2          H20-O1-N2-C3 -180°; N2-C3-O4-C5 -1°; C3-O4-C5-C6 -158°; O4 on C5 equatorial; C9 on C8 equatorial; C17 on C18 equatorial; C9 on C10 axial; C16 on C15 equatorial  0.2
3          H20-O1-N2-C3 179°; N2-C3-O4-C5 1°; C3-O4-C5-C6 -78°                                                                                                              6.6
4          H20-O1-N2-C3 -179°; N2-C3-O4-C5 0°; C3-O4-C5-C6 -157°                                                                                                            7.7

O/N=C\O[C@@H]1CS[C@@H]2C[C@H]3CCOC[C@@H]3CC[C@@H]2C1

conformer  shape                                                     ΔE (kJ/mol)
1          H20-O1-N2-C3 -180°; N2-C3-O4-C5 -174°; C3-O4-C5-C6 -159°  0.0
2          H20-O1-N2-C3 179°; N2-C3-O4-C5 22°; C3-O4-C5-C6 -175°     2.9
3          H20-O1-N2-C3 180°; N2-C3-O4-C5 -172°; C3-O4-C5-C6 -160°   4.0
4          H20-O1-N2-C3 180°; N2-C3-O4-C5 179°; C3-O4-C5-C6 59°      5.7